Computed heats of reaction (isolated molecules, 298.15 K, ±1.8 to 4 kJ/mol)

reaction: type, ΔH (kJ/mol), Gibbs energy of reaction (kJ/mol)
- CS(=O)(=O)C1CC(=O)N(C=O)C1 + ClCl -> CS(=O)(=O)C1CC(=O)N(C=O)C1Cl + Cl: chlorination of a saturated carbon, -119.0, -117.2
- CS(=O)(=O)C1CC(=O)N(C=O)C1 + ClCl -> CS(=O)(=O)C1CN(C=O)C(=O)C1Cl + Cl: chlorination of a saturated carbon, -105.1, -103.5
- NC1CCC(O)C(C(F)(F)F)C1 -> NC1CCC(=O)C(C(F)(F)F)C1 + [H][H]: loss of hydrogen from the alcohol, 75.6, 37.3
- NC1CCC(O)C(C(F)(F)F)C1 + ClCl -> NC1CCC(O)(Cl)C(C(F)(F)F)C1 + Cl: chlorination of a saturated carbon, -124.3, -121.2
- COP(=O)(OC)OCC(N)=O + O -> CO + COP(=O)(O)OCC(N)=O: hydrolysis of the phosphate, 8.1, 5.4
- COP(=O)(OC)OCC(N)=O + O -> COP(=O)(OC)OCC(=O)O + N: hydrolysis of the C(=O)-N bond, 16.1, 18.2
- CC(=O)Oc1cccc(S(=O)(=O)NCC=O)c1 + CN -> CN=CCNS(=O)(=O)c1cccc(OC(C)=O)c1 + O: imine formation with methylamine, -23.0, -17.5
- CC(=O)Oc1cccc(S(=O)(=O)NCC=O)c1 + O -> CC(=O)O + O=CCNS(=O)(=O)c1cccc(O)c1: hydrolysis of the C(=O)-O bond, 0.3, -7.7
- CC(=O)SCN(C)C + C -> CC + CN(C)CSC=O: exchange of groups with methane, 41.4, 40.9
- CC(=O)SCN(C)C + ClCl -> CC(=O)SC(Cl)N(C)C + Cl: chlorination of a saturated carbon, -119.6, -118.4
- CC=CC(C)=O + [H][H] -> CC=CC(C)O: hydrogenation of the C=O bond, -49.6, -12.9
- CC=CC(C)=O + Cl -> CC(=O)CC(C)Cl: addition of hydrogen chloride to the C=C bond, -57.2, -13.2
- C=C(COC=CCl)c1ccco1 + C=CC=C -> C=C(COC1CC=CCC1Cl)c1ccco1: Diels-Alder reaction with 1,3-butadiene, -178.4, -114.7
- C=C(COC=CCl)c1ccco1 + ClCl -> C=C(COC=CCl)c1ccc(Cl)o1 + Cl: chlorination of the aromatic ring, -107.1, -104.3
- CSC1CCN(Cl)C(=O)C1 + ClCl -> CSC1(Cl)CCN(Cl)C(=O)C1 + Cl: chlorination of a saturated carbon, -128.8, -124.5
- CSC1CCN(Cl)C(=O)C1 + OO -> CS(=O)C1CCN(Cl)C(=O)C1 + O: oxidation of the sulfur atom with hydrogen peroxide, -217.4, -211.8
- NCCC(=O)C=CCc1ccccc1 + O -> NCCC(O)(O)C=CCc1ccccc1: hydration of the carbonyl group, -19.6, 31.6
- NCCC(=O)C=CCc1ccccc1 + O -> NCCC(=O)CC(O)Cc1ccccc1: addition of water to the C=C bond, -47.0, 5.8
- C=Cc1c[nH]c(CN)n1 + C=CC=C -> NCc1nc(C2CC=CCC2)c[nH]1: Diels-Alder reaction with 1,3-butadiene, -155.0, -94.3
- C=Cc1c[nH]c(CN)n1 + [H][H] -> CCc1c[nH]c(CN)n1: hydrogenation of the C=C bond, -114.4, -79.8